**Isomers, calculated (gas phase, 298.15 K, ±0.009 eV)**

**C15H22BN3O2**

isomer	enthalpy above the lowest of these (eV)
C=Cc1ccc(C[C@@H]2C[C@@H]3CN[C@H](B(O)O)N[C@H]3C2)cn1	0.018
C=Cc1ccc(C[C@@H]2C[C@@H]3CN[C@@H](B(O)O)N[C@@H]3C2)cn1	0.055
C=Cc1ccc(C[C@@H]2C[C@@H]3CN[C@@H](B(O)O)N[C@H]3C2)cn1	0.000
C=Cc1ccc(C[C@@H]2C[C@H]3CN[C@@H](B(O)O)N[C@@H]3C2)cn1	0.016

**C4H4ClN3O3**

isomer	enthalpy above the lowest of these (eV)
OC/C(O)=C(\Cl)c1nnno1	0.000
OC/C(O)=C(/Cl)c1nnno1	0.069

**C8H14O**

isomer	enthalpy above the lowest of these (eV)
C[C@@H]1CO[C@@H](C2CC2)C1	0.016
C[C@@H]1CO[C@H](C2CC2)C1	0.000

**C7H6F2O2**

isomer	enthalpy above the lowest of these (eV)
C=C/C=C(\C(=O)C=O)C(F)F	0.035
C=C/C=C(/C(=O)C=O)C(F)F	0.000

**C4H9NO**

isomer	enthalpy above the lowest of these (eV)
C/N=C(\C)OC	0.359
C[C@@H](N)CC=O	0.000
C/N=C(\C)CO	0.352
C[C@@H](C=O)CN	0.098

**C8H15NS**

isomer	enthalpy above the lowest of these (eV)
C1CC[C@@H]2SCNC[C@@H]2C1	0.320
C1CC[C@@H]2SCNC[C@H]2C1	0.000